# Electron affinities of radicals (calculated, isolated molecules, 298.15 K, ±0.02 eV)

| radical | anion | electron affinity (eV) |
| --- | --- | --- |
| C=Cc1ccc([S])nn1 | C=Cc1ccc([S-])nn1 | 2.946 |